# Computed reaction enthalpies from bond strengths (gas phase, 298.15 K, bond dissociation enthalpies in kcal/mol, ±0.5 kcal/mol)

Fc1ccc(Cl)o1 + bromine, BrBr -> hydrogen bromide, Br + Fc1oc(Cl)cc1Br
Broken: H-C in Fc1ccc(Cl)o1 122.0, Br-Br in bromine, BrBr 46.0
Formed: H-Br in hydrogen bromide, Br 87.2, C-Br in Fc1oc(Cl)cc1Br 86.4
ΔH = 168.0 - 173.6 = -5.6 kcal/mol

Cc1ccc(O)c(C)c1 + hydrogen peroxide, OO -> Cc1ccc(O)c(O)c1 + methanol, CO
Broken: C-C in Cc1ccc(O)c(C)c1 104.1, O-O in hydrogen peroxide, OO 50.1
Formed: C-O in Cc1ccc(O)c(O)c1 112.4, C-O in methanol, CO 91.8
ΔH = 154.2 - 204.2 = -50.0 kcal/mol